## Geometry and vibrations of O=C(Cn1cccc1)[C@H]1CNCc2ncsc21, C12H13N3OS, computed (gas phase, Å, at the energy minimum)

Vibrational wavenumbers, cm⁻¹: 27, 53, 76, 86, 103, 107, 179, 196, 231, 300, 328, 330, 355, 370, 453, 489, 504, 547, 592, 616, 622, 656, 663, 686, 708, 736, 778, 793, 812, 818, 839, 843, 883, 885, 890, 919, 966, 986, 999, 1024, 1033, 1078, 1088, 1094, 1110, 1154, 1169, 1184, 1216, 1255, 1260, 1271, 1288, 1307, 1315, 1322, 1348, 1358, 1393, 1422, 1431, 1435, 1451, 1483, 1490, 1501, 1511, 1543, 1556, 1594, 1762, 2963, 2971, 3066, 3076, 3084, 3102, 3137, 3230, 3243, 3251, 3262, 3271, 3552
Zero-point energy: 628 kJ/mol
Entropy at 298.15 K (vibrations below 60 cm^-1 counted as 60): 499.8 J/(mol K)
Rotational constants (GHz): 0.610, 0.480, 0.347

30
O=C(Cn1cccc1)[C@H]1CNCc2ncsc21
O -3.031 0.551 0.727
C -1.856 0.285 0.609
C -1.415 -1.147 0.335
N -0.970 -1.302 -1.032
C -1.710 -0.980 -2.140
C -0.971 -1.303 -3.254
C 0.262 -1.841 -2.801
C 0.232 -1.826 -1.427
C -0.810 1.380 0.807
C -0.467 1.453 2.306
N 0.360 0.306 2.664
C 1.714 0.415 2.124
C 1.631 0.746 0.669
N 2.733 0.663 -0.144
C 2.416 1.045 -1.349
S 0.782 1.525 -1.575
C 0.482 1.187 0.081
H -0.590 -1.395 1.000
H -2.266 -1.795 0.538
H -2.697 -0.563 -2.038
H -1.283 -1.168 -4.275
H 1.077 -2.195 -3.407
H 0.964 -2.127 -0.698
H -1.295 2.312 0.516
H -1.384 1.429 2.893
H 0.036 2.412 2.492
H 0.400 0.212 3.669
H 2.309 1.192 2.624
H 2.234 -0.533 2.257
H 3.113 1.062 -2.172